**Enthalpies of isomers of C10H16O3, computed (gas phase, 298.15 K, ±1 kJ/mol)**

| isomer | ΔH relative to the lowest isomer listed (kJ/mol) |
| --- | --- |
| CC(=O)OCC(=O)/C=C\C(C)(C)C | 21 |
| CC(=O)OCC(=O)/C=C/C(C)(C)C | 0 |